Bond strengths, calculated (gas phase, 298.15 K, ±1.8 kJ/mol)

**CC(=O)NCCO**

bond	radicals formed	bond dissociation enthalpy (kJ/mol)
C-C	methyl radical, [CH3] + O=[C]NCCO	374
C-N	acetyl radical, C[C]=O + [NH]CCO	404
C-N	CC([NH])=O + [CH2]CO	410
C-C	[CH2]NC(C)=O + [CH2]O	345
C-O	[CH2]CNC(C)=O + hydroxyl radical, [OH]	405
C-H	[CH2]C(=O)NCCO + hydrogen atom, [H]	413
N-H	CC(=O)[N]CCO + hydrogen atom, [H]	449
C-H	CC(=O)N[CH]CO + hydrogen atom, [H]	392
C-H	CC(=O)NC[CH]O + hydrogen atom, [H]	387
O-H	CC(=O)NCC[O] + hydrogen atom, [H]	443

**CC(=O)OC(C)O**

bond	radicals formed	bond dissociation enthalpy (kJ/mol)
C-C	methyl radical, [CH3] + CC(O)O[C]=O	397
C-O	acetyl radical, C[C]=O + CC([O])O	421
C-O	CC([O])=O + C[CH]O	396
C-C	CC(=O)O[CH]O + methyl radical, [CH3]	386
C-O	C[CH]OC(C)=O + hydroxyl radical, [OH]	429
C-H	[CH2]C(=O)OC(C)O + hydrogen atom, [H]	412
C-H	C[C](O)OC(C)=O + hydrogen atom, [H]	407
C-H	[CH2]C(O)OC(C)=O + hydrogen atom, [H]	437
O-H	CC(=O)OC(C)[O] + hydrogen atom, [H]	456

**CC(=O)OCC(N)O**

bond	radicals formed	bond dissociation enthalpy (kJ/mol)
C-C	methyl radical, [CH3] + NC(O)CO[C]=O	399
C-O	acetyl radical, C[C]=O + NC(O)C[O]	416
C-O	CC([O])=O + [CH2]C(N)O	379
C-C	[CH2]OC(C)=O + N[CH]O	366
C-N	CC(=O)OC[CH]O + amino radical, [NH2]	355
C-O	CC(=O)OC[CH]N + hydroxyl radical, [OH]	385
C-H	[CH2]C(=O)OCC(N)O + hydrogen atom, [H]	412
C-H	CC(=O)O[CH]C(N)O + hydrogen atom, [H]	423
C-H	CC(=O)OC[C](N)O + hydrogen atom, [H]	382
N-H	CC(=O)OCC([NH])O + hydrogen atom, [H]	429
O-H	CC(=O)OCC(N)[O] + hydrogen atom, [H]	452